## Computed acidities (gas phase, 298.15 K, from a machine-learned potential, ±0.5 kcal/mol)

### O=C(O)CCC1CCC1

ion formed: atom | deprotonation enthalpy (kcal/mol)
O=C([O-])CCC1CCC1: O | 345.0
O=C(O)[CH-]CC1CCC1: C | 367.1

### O=C(O)CCC1CO1

O=C([O-])CCC1CO1: O | 341.5
O=C(O)[CH-]CC1CO1: C | 363.2

### O=C(O)CCCCF

O=C([O-])CCCCF: O | 341.7
O=C(O)[CH-]CCCF: C | 364.8